(NaF)4 clusters by shape (±1.7 kJ/mol), computed:

| shape | neighbours per atom | length × width × height (Å) | energy above the lowest (kJ/mol) |
| --- | --- | --- | --- |
| flat ring | 2.0 | 4.9 × 4.9 × 0.0 | 90 |
| flat sheet | 2.5 | 6.3 × 2.3 × 0.0 | 76 |
| cube | 3.0 | 2.2 × 2.2 × 2.2 | 0 |

Lowest (Å):
atom,x,y,z
Na,0.080,0.084,0.083
F,0.044,0.057,2.232
F,0.040,2.233,0.025
Na,0.087,2.205,2.174
F,2.229,0.040,0.035
Na,2.193,0.098,2.184
Na,2.189,2.189,0.062
F,2.236,2.247,2.211